Acidities (computed, gas phase, 298.15 K, from a machine-learned potential, ±0.019 eV):

CSCCC(C)N:

| ion formed | atom | deprotonation enthalpy (eV) |
| --- | --- | --- |
| CSCCC(C)[NH-] | N | 16.851 |

CSCCC(C)O:

| ion formed | atom | deprotonation enthalpy (eV) |
| --- | --- | --- |
| CSCCC(C)[O-] | O | 15.972 |

C#CC(C)CC(=O)OC:

| ion formed | atom | deprotonation enthalpy (eV) |
| --- | --- | --- |
| C#CC(C)[CH-]C(=O)OC | C | 15.907 |
| [C-]#CC(C)CC(=O)OC | C | 16.339 |

C#CC(C)CC(C)=O:

| ion formed | atom | deprotonation enthalpy (eV) |
| --- | --- | --- |
| C#CC(C)[CH-]C(C)=O | C | 15.666 |
| C#CC(C)CC([CH2-])=O | C | 15.705 |
| [C-]#CC(C)CC(C)=O | C | 16.157 |

C#CC(C)CC(N)=O:

| ion formed | atom | deprotonation enthalpy (eV) |
| --- | --- | --- |
| C#CC(C)CC([NH-])=O | N | 15.429 |
| [C-]#CC(C)CC(N)=O | C | 15.855 |
| C#CC(C)[CH-]C(N)=O | C | 16.028 |

C#CC(C)CC=C:

| ion formed | atom | deprotonation enthalpy (eV) |
| --- | --- | --- |
| [C-]#CC(C)CC=C | C | 16.373 |

C#CC(C)CF:

| ion formed | atom | deprotonation enthalpy (eV) |
| --- | --- | --- |
| [C-]#CC(C)CF | C | 16.224 |